Reaction enthalpies from bond strengths (calculated, gas phase, 298.15 K, bond dissociation enthalpies in kJ/mol, machine-learned potential, ±2 kJ/mol)

COCSCC(=O)OC + O (water) → CO (methanol) + COCSCC(=O)O: ΔH 23.2 kJ/mol
  broken: C-O in COCSCC(=O)OC 361.0, O-H in O (water) 496.4
  formed: C-O in CO (methanol) 384.1, O-H in COCSCC(=O)O 450.1

CSCC=CC=O + OO (hydrogen peroxide) → O (water) + CSC(O)C=CC=O: ΔH -270.7 kJ/mol
  broken: H-C in CSCC=CC=O 332.6, O-O in OO (hydrogen peroxide) 209.5
  formed: H-O in O (water) 496.4, C-O in CSC(O)C=CC=O 316.4